**Calculated geometry and vibrations of CO[C@@]1(N)CCCO[C@H]1NO, C6H14N2O3 (isolated molecules, Å, at the energy minimum)**

25
CO[C@@]1(N)CCCO[C@H]1NO C6H14N2O3
H 1.766 -0.889 1.024
H -2.258 -1.583 -1.193
N 0.064 -0.273 2.103
H 1.193 3.082 0.776
H -0.911 2.827 -0.627
H -1.291 0.519 -1.603
C -0.828 0.670 -0.629
C 0.944 -0.171 0.939
H -0.833 -2.000 -2.181
H 0.572 0.154 2.871
N 1.077 -0.572 -1.504
H 1.813 -1.230 -1.274
H -1.598 0.597 0.140
H -1.506 -3.181 -1.035
H -0.105 2.191 1.587
C 0.179 -0.446 -0.372
C -1.313 -2.127 -1.212
H 1.525 0.314 -1.696
O 0.021 -1.651 2.511
O 1.531 1.107 0.913
O -0.453 -1.700 -0.164
H 0.527 2.180 -1.393
C 0.594 2.175 0.748
C -0.161 2.039 -0.557
H -0.545 -2.032 1.830

Harmonic vibrations (cm^-1): 96, 126, 153, 180, 194, 200, 232, 259, 294, 345, 367, 388, 411, 434, 472, 513, 552, 564, 662, 757, 864, 869, 884, 928, 955, 978, 1014, 1044, 1064, 1076, 1097, 1120, 1164, 1185, 1196, 1200, 1230, 1250, 1272, 1314, 1329, 1343, 1350, 1384, 1389, 1420, 1438, 1470, 1483, 1496, 1509, 1514, 1526, 1544, 1653, 3034, 3035, 3038, 3043, 3058, 3088, 3111, 3116, 3120, 3147, 3494, 3498, 3594, 3774
Zero-point energy: 137.1 kcal/mol
Entropy at 298.15 K (vibrations below 60 cm^-1 counted as 60): 425.9 J/(mol K)
Rotational constants (GHz): 1.376, 1.126, 0.789